## Geometry and vibrations of CC(C)NC(=O)NB(O)O, C4H11BN2O3, computed (gas phase, Å, at the energy minimum)

21
C4H11BN2O3
H 1.05 0.50 -0.97
H -2.68 4.35 0.65
O -2.83 2.01 1.35
C 1.57 -1.96 -1.52
C 0.73 -1.50 -0.35
B -1.92 2.58 0.52
H 0.83 -1.33 1.80
H 2.50 -1.38 -1.58
H -0.21 -2.06 -0.32
N -0.86 1.81 -0.09
O -1.95 3.91 0.22
O -1.44 -0.21 0.80
N 0.36 -0.10 -0.56
H -0.23 2.28 -0.72
H 1.03 -1.85 -2.46
C 1.45 -1.69 0.98
C -0.69 0.46 0.10
H -2.63 1.06 1.42
H 1.84 -3.01 -1.40
H 2.39 -1.13 0.98
H 1.67 -2.74 1.15

Frequencies (harmonic, cm-1): 50, 54, 112, 120, 143, 236, 247, 275, 282, 337, 377, 412, 420, 467, 496, 523, 577, 670, 778, 780, 821, 846, 903, 937, 958, 980, 1026, 1102, 1145, 1167, 1182, 1214, 1234, 1344, 1380, 1407, 1413, 1425, 1450, 1492, 1497, 1506, 1518, 1541, 1571, 1731, 3032, 3035, 3085, 3107, 3118, 3134, 3136, 3604, 3632, 3640, 3887
Zero-point energy: 458 kJ/mol
Entropy at 298.15 K (vibrations below 60 cm^-1 counted as 60): 436.9 J/(mol K)
Rotational constants (GHz): 3.428, 0.583, 0.535